## Bonds broken and formed (calculated, gas phase, 298.15 K, bond dissociation enthalpies in kcal/mol, ±0.6 kcal/mol)

COCC=CC(=O)CC(C)C + hydrogen sulfide, S → COCC=CS + CC(C)CC=O: ΔH 11.8 kcal/mol
  broken: C-C in COCC=CC(=O)CC(C)C 96.9, S-H in hydrogen sulfide, S 90.9
  formed: C-S in COCC=CS 87.0, C-H in CC(C)CC=O 89.0

CC(=O)Oc1cccnc1C=O + ammonia, N → acetamide, CC(N)=O + O=Cc1ncccc1O: ΔH -9.5 kcal/mol
  broken: C-O in CC(=O)Oc1cccnc1C=O 82.0, N-H in ammonia, N 107.2
  formed: C-N in acetamide, CC(N)=O 98.0, O-H in O=Cc1ncccc1O 100.7